# Calculated interaction energies (gas phase, molecules kept rigid in the shapes that they have in contact, zero with the same shapes far apart, from a machine-learned potential, ±0.4 kJ/mol)

## C[C@@H](Cl)C(N)=O and NC=O, H···O

| distance (Å) | energy (kJ/mol) |
| --- | --- |
| 1.44 | -21 |
| 1.64 | -59 |
| 1.84 | -67 |
| 2.04 | -62 |
| 2.24 | -54 |
| 2.54 | -41 |
| 2.84 | -31 |
| 3.34 | -19 |
| 3.84 | -12 |
| 4.84 | -6 |
| 5.84 | -3 |
| 7.84 | -1 |

## O=C(O)OCF and N#Cc1ccccc1, H···N

| distance (Å) | energy (kJ/mol) |
| --- | --- |
| 1.44 | -11 |
| 1.64 | -33 |
| 1.84 | -38 |
| 2.04 | -35 |
| 2.24 | -31 |
| 2.54 | -23 |
| 2.84 | -18 |
| 3.34 | -11 |
| 3.84 | -7 |
| 4.84 | -3 |
| 5.84 | -2 |
| 7.84 | -1 |

## C=CCCN=C and COC=O, N···C

| distance (Å) | energy (kJ/mol) |
| --- | --- |
| 2.87 | -7 |
| 3.07 | -15 |
| 3.27 | -17 |
| 3.47 | -16 |
| 3.67 | -14 |
| 3.97 | -11 |
| 4.27 | -8 |
| 4.77 | -5 |
| 5.27 | -3 |
| 6.27 | -1 |
| 7.27 | -1 |
| 9.27 | 0 |

## NC=C=O and c1ccncc1, H···N

| distance (Å) | energy (kJ/mol) |
| --- | --- |
| 1.73 | -12 |
| 1.93 | -26 |
| 2.13 | -29 |
| 2.33 | -27 |
| 2.53 | -23 |
| 2.83 | -18 |
| 3.13 | -13 |
| 3.63 | -8 |
| 4.13 | -4 |
| 5.13 | -1 |
| 6.13 | 0 |
| 8.13 | 0 |